Geometry (calculated, isolated molecules, Å, at the energy minimum)

COC(=O)CCOc1nc(Cl)ns1, C6H7ClN2O3S

Rotational constants (GHz): 1.571, 0.240, 0.224

20
COC(=O)CCOc1nc(Cl)ns1
H -2.126 0.489 0.618
H 1.792 -3.767 -0.964
O 0.755 -1.408 -1.139
C -0.995 4.086 -0.734
Cl -2.134 5.009 -1.611
C 0.394 -1.768 -0.049
H 2.438 -4.139 0.661
O -0.136 1.048 0.595
C -1.188 0.148 0.185
C 2.101 -3.355 -0.007
S 0.947 3.470 0.512
N 0.090 4.649 -0.287
C -0.262 2.289 0.170
O 0.985 -2.743 0.653
H -0.593 -1.197 1.759
H -1.261 0.168 -0.900
N -1.264 2.764 -0.518
H 2.887 -2.623 -0.170
H -1.630 -1.905 0.534
C -0.799 -1.215 0.691

COC(=O)CCOc1ncn[nH]1, C6H9N3O3

Rotational constants (GHz): 2.011, 0.467, 0.444

21
COC(=O)CCOc1ncn[nH]1
H -0.394 -2.263 -3.833
H 1.013 0.487 -0.752
H -2.592 -2.338 -0.446
H 1.285 -1.221 1.766
C 0.548 1.286 1.182
N -1.807 -2.209 -1.056
H -1.352 3.057 1.655
C -0.677 -2.176 -2.799
H 0.206 3.627 2.271
O 0.225 1.053 2.319
C -0.368 3.421 1.372
N -1.896 -2.452 -2.395
C -0.562 -1.814 -0.752
N 0.195 -1.773 -1.825
H 1.778 -1.752 0.132
C 1.118 -1.101 0.701
H -0.450 4.308 0.754
C 1.303 0.339 0.285
H 2.362 0.598 0.358
O 0.305 2.449 0.563
O -0.242 -1.528 0.503

COC(=O)CCc1cccc2c(C#N)cncc12, C14H12N2O2

Rotational constants (GHz): 0.780, 0.242, 0.225

30
COC(=O)CCc1cccc2c(C#N)cncc12
N 3.109 -1.169 -1.020
C 2.334 -0.357 -0.335
C -1.211 1.282 -1.906
C -0.453 0.438 -2.675
C -0.824 1.607 -0.588
O -1.977 1.098 2.382
C 1.581 -0.987 -2.863
N 0.963 -1.666 -5.286
C 0.733 -0.107 -2.136
C -2.976 -1.236 3.022
C -1.200 0.184 2.505
H -3.522 -0.942 2.131
H -2.121 1.705 -2.308
H -3.113 -2.291 3.228
H 0.695 0.503 3.355
H 2.671 -0.128 0.668
H 3.373 -2.149 -2.828
C 1.247 -1.366 -4.203
H -3.311 -0.633 3.862
C 2.726 -1.480 -2.279
H 1.752 1.617 1.487
H 0.163 2.329 1.693
C 0.684 1.421 1.396
C 0.323 1.095 -0.030
H -0.747 0.183 -3.683
C 1.128 0.218 -0.816
H -1.449 2.261 0.005
C 0.296 0.299 2.358
H 0.696 -0.665 2.045
O -1.568 -1.064 2.820

COC(=O)CCc1cnc(CN)cn1, C9H13N3O2

Rotational constants (GHz): 1.205, 0.357, 0.318

27
COC(=O)CCc1cnc(CN)cn1
C -1.723 1.226 1.418
H -0.597 -1.820 1.423
C 1.942 -0.776 1.131
H 2.616 -0.377 1.888
N 0.654 1.274 1.162
H 2.653 0.478 -0.482
H 1.708 -2.609 -3.594
N -4.074 1.457 0.609
C -0.582 -0.738 1.390
C 2.578 -0.581 -0.240
H -2.899 3.007 1.361
C 1.532 -1.537 -3.627
H -0.501 2.983 1.185
H -3.774 1.600 -0.347
H 1.798 -1.837 1.325
O 2.205 -0.888 -2.542
H 1.953 -1.107 -4.528
C -3.047 1.939 1.524
O 0.932 -2.095 -1.142
H 0.463 -1.350 -3.574
H -4.166 0.456 0.729
H 3.591 -0.984 -0.258
C 0.628 -0.057 1.238
C -0.519 1.902 1.251
N -1.749 -0.110 1.485
H -3.422 1.821 2.541
C 1.800 -1.278 -1.324

COC(=O)CCc1ncccc1OC[C@@H]1CCSC1, C14H19NO3S

Rotational constants (GHz): 0.554, 0.210, 0.183

38
COC(=O)CCc1ncccc1OC[C@@H]1CCSC1
H -2.159 2.151 -2.116
H -2.549 -1.693 2.648
H 2.480 0.258 0.011
C -1.147 -0.210 1.914
H -1.573 3.348 -0.926
O 0.582 2.584 0.292
S -2.181 -0.062 4.388
C 0.790 2.210 -0.835
C -2.413 -0.610 2.666
O -0.182 2.044 -1.749
C -1.002 -0.999 0.632
H -0.929 -2.071 0.846
H 3.568 0.260 -1.386
N 2.117 -1.021 -2.975
O 0.186 -0.553 -0.003
C -0.403 0.290 4.171
C 1.698 -0.610 -1.783
H -0.256 1.365 4.086
H 2.863 2.533 -0.949
C 2.140 1.855 -1.398
C 0.007 -0.415 2.887
C 1.380 -1.922 -3.639
C 2.539 0.408 -1.066
H 0.137 -1.485 3.074
H -1.862 -0.837 -0.027
H -1.751 1.654 -0.450
H 2.136 1.991 -2.477
H 0.939 -0.014 2.492
H 1.758 -2.226 -4.606
H -1.194 0.854 1.666
C -0.248 -2.030 -1.890
H 0.135 -0.074 5.042
H -0.350 -3.184 -3.705
H -1.162 -2.428 -1.475
C -1.500 2.320 -1.272
C 0.206 -2.453 -3.137
H -3.304 -0.140 2.255
C 0.505 -1.086 -1.209

COC(=O)CN(C)[C@@H](O)C[C@@]1(F)CCCC[C@@H](NN)C1, C13H26FN3O3

Rotational constants (GHz): 0.431, 0.188, 0.154

46
COC(=O)CN(C)[C@@H](O)C[C@@]1(F)CCCC[C@@H](NN)C1
H -1.967 1.497 3.763
C -2.021 2.082 -0.319
H 4.356 -4.880 -0.049
F 0.236 2.506 -0.766
H 2.779 -1.678 -2.654
O 1.298 -2.849 -0.152
H 1.127 -0.585 -0.740
C 3.433 -4.338 0.118
H 0.651 0.456 3.405
C -0.588 0.422 -1.528
H 0.157 -2.129 -4.416
H -1.327 -0.354 -1.320
N 0.661 -1.439 -2.521
H -4.049 1.499 0.054
C 1.863 -2.242 -2.441
H 3.547 -3.628 0.932
H -0.420 -0.164 0.998
C -1.845 1.156 2.732
H -2.361 2.259 -1.340
O 3.164 -3.649 -1.107
H -3.188 2.690 2.059
C 0.764 -0.250 -1.711
H 1.085 -0.613 -4.446
O 1.716 0.644 -2.291
C -3.062 1.277 0.462
H 0.978 0.882 0.842
C -0.643 1.444 -0.400
C -3.075 1.607 1.952
N 0.511 2.178 4.348
C -0.493 1.630 2.188
C 2.035 -2.922 -1.100
H -1.907 3.064 0.144
N 0.605 1.433 3.140
H -0.524 2.706 1.987
C -0.110 0.881 0.912
H 0.902 3.092 4.165
H -0.875 0.929 -2.451
H 1.598 1.505 -1.879
H -0.618 -0.618 -3.961
H 1.808 -3.037 -3.186
H 2.622 -5.022 0.353
H -0.454 2.312 4.635
H -3.957 1.158 2.411
H -2.908 0.204 0.316
H -1.817 0.061 2.772
C 0.314 -1.177 -3.912